Bond dissociation enthalpy by substituent (computed, gas phase, 298.15 K, ±3 kJ/mol)

| substituent | molecule | product | bond dissociation enthalpy (kJ/mol) |
| --- | --- | --- | --- |
| cyanomethyl | COC(O)(CCC#N)c1ccc(C)cc1 | COC([O])(CCC#N)c1ccc(C)cc1 + [H] | 450.0 |
| trifluoromethyl | COC(O)(CC(F)(F)F)c1ccc(C)cc1 | COC([O])(CC(F)(F)F)c1ccc(C)cc1 + [H] | 454.6 |
| acetyl | COC(O)(CC(C)=O)c1ccc(C)cc1 | COC([O])(CC(C)=O)c1ccc(C)cc1 + [H] | 464.2 |
| H | COC(C)(O)c1ccc(C)cc1 | COC(C)([O])c1ccc(C)cc1 + [H] | 447.1 |
| hydroxymethyl | COC(O)(CCO)c1ccc(C)cc1 | COC([O])(CCO)c1ccc(C)cc1 + [H] | 450.0 |
| methylthio | COC(O)(CSC)c1ccc(C)cc1 | COC([O])(CSC)c1ccc(C)cc1 + [H] | 456.7 |